Geometry and vibrations of C=Cc1cnccc1C(=O)OC, C9H9NO2 (computed, gas phase, Å, at the energy minimum):

Vibrational wavenumbers, cm⁻¹: 28, 96, 104, 138, 166, 196, 214, 276, 331, 356, 379, 423, 496, 552, 599, 671, 687, 731, 801, 819, 851, 869, 941, 959, 999, 1008, 1010, 1045, 1092, 1135, 1186, 1206, 1224, 1231, 1254, 1315, 1327, 1338, 1438, 1454, 1479, 1497, 1508, 1520, 1597, 1628, 1676, 1781, 3068, 3151, 3152, 3179, 3182, 3185, 3208, 3231, 3247
Zero-point energy: 432.0 kJ/mol
Entropy at 298.15 K (vibrations below 60 cm^-1 counted as 60): 431.3 J/(mol K)
Rotational constants (GHz): 1.411, 0.770, 0.505

21
C9H9NO2
H 1.0886 1.3649 1.9174
C -0.2866 -1.0563 -1.8469
H -1.9703 0.2117 3.9593
O -0.9242 0.1880 2.2395
C 0.6175 -0.2224 -1.0398
H -1.0470 -1.5985 -3.7301
C 1.8661 0.1379 -1.5680
H 2.1446 -0.2355 -2.5451
C 0.3366 0.2234 0.2596
C 1.2833 1.0052 0.9196
N 2.7682 0.8976 -0.9544
O -1.9412 -0.5228 0.3745
C -0.9621 -0.0867 0.9266
C 2.4660 1.3270 0.2742
H -0.9024 -1.7711 -1.3227
C -0.3843 -0.9517 -3.1750
H -2.4169 -1.1178 2.8527
H 0.1662 -0.2065 -3.7329
H -2.9543 0.5326 2.5024
C -2.1539 -0.0662 2.9282
H 3.2063 1.9474 0.7609